Relaxed molecules: calculated positions (Å); atoms in the order of the SMILES, hydrogens last

# CO[C@](O)(CCl)[S@@](C)=O

atom x y z
C1 -1.933 -0.647 -1.495
O2 -1.595 0.343 -0.527
C3 -0.494 0.071 0.267
O4 -0.542 -1.133 0.920
C5 -0.408 1.184 1.286
Cl6 -0.069 2.756 0.529
S7 1.039 -0.082 -0.863
C8 2.322 0.279 0.339
O9 1.082 -1.576 -1.024
H10 -1.185 -0.699 -2.287
H11 -2.883 -0.333 -1.914
H12 -2.039 -1.625 -1.032
H13 -0.037 -1.766 0.355
H14 -1.369 1.256 1.786
H15 0.372 0.979 2.011
H16 2.161 -0.344 1.217
H17 2.321 1.339 0.580
H18 3.254 0.002 -0.148

Double bond: S7=O9

# Br[C@H]1CC[C@@H]1c1cccs1

atom x y z
Br1 2.168 -1.624 1.876
C2 0.422 -0.847 1.581
C3 -0.201 0.009 2.685
C4 -0.794 0.882 1.555
C5 0.319 0.347 0.614
C6 0.059 0.105 -0.826
C7 0.849 0.438 -1.891
C8 0.306 0.030 -3.141
C9 -0.891 -0.609 -3.002
S10 -1.361 -0.716 -1.359
H11 -0.223 -1.666 1.273
H12 -0.877 -0.484 3.378
H13 0.568 0.548 3.236
H14 -1.774 0.525 1.243
H15 -0.831 1.957 1.707
H16 1.212 0.965 0.718
H17 1.790 0.956 -1.778
H18 0.779 0.204 -4.095
H19 -1.522 -1.018 -3.772

Aromatic bonds: C6:C7, C6:S10, C7:C8, C8:C9, C9:S10